Relaxed molecules: computed positions (Å); atoms in no particular order

| atom | x (Å) | y (Å) | z (Å) |
| --- | --- | --- | --- |
| H1 | -2.21 | 0.04 | -3.73 |
| H2 | 0.05 | -1.97 | 3.72 |
| S3 | 0.73 | -2.41 | 0.82 |
| H4 | -1.63 | -2.12 | 1.04 |
| H5 | 1.94 | -1.05 | 2.32 |
| H6 | 1.78 | -0.02 | -2.17 |
| O7 | 1.66 | -2.10 | -0.30 |
| C8 | 0.90 | -0.98 | 1.99 |
| H9 | -1.12 | 2.64 | -0.50 |
| C10 | -1.00 | -0.18 | 3.39 |
| C11 | -1.47 | 0.41 | -3.03 |
| H12 | -1.66 | -0.31 | 4.23 |
| H13 | 1.10 | 2.72 | 0.29 |
| C14 | 0.45 | 1.38 | -1.24 |
| H15 | -1.13 | -2.74 | -0.56 |
| C16 | -0.06 | -1.08 | 3.11 |
| C17 | -0.85 | 1.87 | -1.22 |
| H18 | -2.82 | 1.79 | -2.08 |
| C19 | 0.78 | 0.39 | -2.17 |
| H20 | -0.92 | -1.00 | -0.17 |
| H21 | 0.10 | -0.86 | -3.77 |
| O22 | 0.71 | 0.20 | 1.24 |
| H23 | 2.40 | 2.15 | -0.74 |
| C24 | -0.92 | -2.01 | 0.23 |
| H25 | -1.10 | 0.71 | 2.79 |
| O26 | 2.94 | 0.57 | 1.17 |
| C27 | 1.48 | 1.86 | -0.25 |
| C28 | 1.84 | 0.81 | 0.77 |
| C29 | -0.17 | -0.09 | -3.06 |
| C30 | -1.81 | 1.39 | -2.11 |

Bonds of each atom but hydrogen, with their lengths:
S3: O7 1.49, C8 1.86, C24 1.80
O7: S3 1.49
C8: S3 1.86, H5 1.09, C16 1.48, O22 1.41
C10: H12 1.08, C16 1.33, H25 1.08
C11: H1 1.08, C29 1.39, C30 1.39
C14: C17 1.39, C19 1.40, C27 1.51
C16: H2 1.08, C8 1.48, C10 1.33
C17: H9 1.09, C14 1.39, C30 1.39
C19: H6 1.08, C14 1.40, C29 1.39
O22: C8 1.41, C28 1.37
C24: S3 1.80, H4 1.08, H15 1.10, H20 1.09
O26: C28 1.19
C27: H13 1.08, C14 1.51, H23 1.08, C28 1.51
C28: O22 1.37, O26 1.19, C27 1.51
C29: C11 1.39, C19 1.39, H21 1.08
C30: C11 1.39, C17 1.39, H18 1.09

Double bonds: S3=O7, C10=C16, O26=C28
Aromatic bonds: C11:C29, C11:C30, C14:C17, C14:C19, C17:C30, C19:C29

C8 [C@H]: H5, O22, S3 anticlockwise seen from C16

SMILES: C=C[C@H](OC(=O)Cc1ccccc1)[S@@](C)=O

Atoms in the order of the SMILES: C10, C16, C8, O22, C28, O26, C27, C14, C17, C30, C11, C29, C19, S3, C24, O7


| atom | x (Å) | y (Å) | z (Å) |
| --- | --- | --- | --- |
| H1 | 2.43 | -1.24 | -2.31 |
| H2 | 2.87 | -0.53 | 1.92 |
| O3 | 0.33 | 1.17 | 2.05 |
| O4 | 1.99 | -1.16 | -1.46 |
| H5 | 0.95 | -1.60 | 0.54 |
| C6 | -2.35 | -0.04 | -0.96 |
| C7 | 2.50 | 0.38 | 1.45 |
| H8 | -3.12 | 0.81 | 0.81 |
| C9 | -3.26 | 0.10 | 0.01 |
| H10 | -0.96 | 1.22 | -1.98 |
| H11 | 2.87 | 0.38 | 0.43 |
| N12 | 0.89 | -0.33 | -1.79 |
| H13 | -2.51 | -0.76 | -1.75 |
| C14 | 1.00 | 0.36 | 1.45 |
| C15 | -1.07 | 0.74 | -1.01 |
| H16 | -0.64 | -0.93 | 1.03 |
| H17 | -1.08 | 1.51 | -0.24 |
| C18 | 0.12 | -0.14 | -0.79 |
| H19 | -4.17 | -0.49 | 0.01 |
| H20 | 2.86 | 1.25 | 1.99 |
| C21 | 0.33 | -0.71 | 0.59 |

Bonds of each atom but hydrogen, with their lengths:
O3: C14 1.21
O4: H1 0.96, N12 1.42
C6: C9 1.34, H13 1.08, C15 1.50
C7: H2 1.09, H11 1.09, C14 1.50, H20 1.09
C9: C6 1.34, H8 1.08, H19 1.08
N12: O4 1.42, C18 1.28
C14: O3 1.21, C7 1.50, C21 1.53
C15: C6 1.50, H10 1.09, H17 1.09, C18 1.50
C18: N12 1.28, C15 1.50, C21 1.51
C21: H5 1.09, C14 1.53, H16 1.09, C18 1.51

Double bonds: O3=C14, C6=C9, N12=C18

C18=N12 Z: C21 and O4 on the same side

SMILES: C=CC/C(CC(C)=O)=N/O

Atoms in the order of the SMILES: C9, C6, C15, C18, C21, C14, C7, O3, N12, O4


| atom | x (Å) | y (Å) | z (Å) |
| --- | --- | --- | --- |
| H1 | 1.24 | 1.22 | -0.18 |
| C2 | -0.41 | 0.07 | -1.03 |
| H3 | 1.54 | 2.70 | -2.07 |
| C4 | 0.09 | -0.88 | 1.26 |
| H5 | 0.15 | 1.86 | -2.96 |
| S6 | -0.82 | -0.07 | 2.62 |
| H7 | -1.44 | -1.53 | -0.14 |
| H8 | -1.97 | -0.72 | 2.41 |
| H9 | 1.03 | -0.33 | 1.22 |
| O10 | 0.31 | -2.25 | 1.52 |
| C11 | 0.78 | 1.93 | -2.08 |
| H12 | 0.61 | -2.33 | 2.43 |
| C13 | 0.60 | 1.11 | -1.04 |
| H14 | -1.04 | 0.01 | -1.91 |
| C15 | -0.65 | -0.80 | -0.03 |

Bonds of each atom but hydrogen, with their lengths:
C2: C13 1.45, H14 1.08, C15 1.35
C4: S6 1.83, H9 1.09, O10 1.41, C15 1.49
S6: C4 1.83, H8 1.34
O10: C4 1.41, H12 0.96
C11: H3 1.08, H5 1.08, C13 1.34
C13: H1 1.08, C2 1.45, C11 1.34
C15: C2 1.35, C4 1.49, H7 1.08

Double bonds: C2=C15, C11=C13

C4 [C@H]: H9, O10, S6 anticlockwise seen from C15
C2=C15 Z: C13 and C4 on the same side

SMILES: C=C/C=C\[C@H](O)S

Atoms in the order of the SMILES: C11, C13, C2, C15, C4, O10, S6


| atom | x (Å) | y (Å) | z (Å) |
| --- | --- | --- | --- |
| H1 | 1.45 | -0.59 | -2.65 |
| C2 | -0.15 | -1.52 | -1.64 |
| C3 | 1.03 | -1.51 | -2.26 |
| C4 | -0.98 | -0.30 | -1.40 |
| N5 | -2.14 | 0.01 | 0.70 |
| H6 | -2.26 | -0.62 | 2.67 |
| H7 | -3.14 | 0.85 | 2.29 |
| H8 | 2.91 | 0.51 | 0.57 |
| H9 | 1.60 | -2.42 | -2.40 |
| H10 | -2.01 | -0.45 | -1.72 |
| H11 | 2.79 | 2.13 | -0.18 |
| O12 | 1.03 | 1.16 | -0.01 |
| H13 | -0.54 | -2.45 | -1.25 |
| C14 | 2.33 | 1.43 | 0.52 |
| C15 | -2.21 | 0.31 | 2.12 |
| C16 | 0.30 | 0.31 | 0.73 |
| C17 | -1.03 | 0.03 | 0.08 |
| O18 | 0.68 | -0.18 | 1.77 |
| H19 | -0.56 | 0.55 | -1.94 |
| H20 | 2.26 | 1.87 | 1.51 |
| H21 | -1.37 | 0.89 | 2.50 |

Bonds of each atom but hydrogen, with their lengths:
C2: C3 1.33, C4 1.49, H13 1.08
C3: H1 1.08, C2 1.33, H9 1.08
C4: C2 1.49, H10 1.09, C17 1.52, H19 1.09
N5: C15 1.45, C17 1.27
O12: C14 1.43, C16 1.34
C14: H8 1.09, H11 1.09, O12 1.43, H20 1.09
C15: N5 1.45, H6 1.08, H7 1.09, H21 1.09
C16: O12 1.34, C17 1.51, O18 1.21
C17: C4 1.52, N5 1.27, C16 1.51
O18: C16 1.21

Double bonds: C2=C3, N5=C17, C16=O18

C17=N5 Z: C16 and C15 on the same side

SMILES: C=CC/C(=N/C)C(=O)OC

Atoms in the order of the SMILES: C3, C2, C4, C17, N5, C15, C16, O18, O12, C14